Tautomers, calculated (gas phase, 298.15 K, machine-learned potential, ±0.02 eV)

tautomer A: tautomer B, ΔH (A to B) (eV), ΔG (A to B) (eV), B at equilibrium (%)
CC(C)CC(CCO)N=O: CC(C)CC(CCO)=NO, -0.835, -0.776, >99